Bond dissociation enthalpies of O=CC1=CC1c1ccc(C(F)(F)F)cc1, calculated (gas phase, 298.15 K, ±3 kJ/mol)

bond  radicals formed                      bond dissociation enthalpy (kJ/mol)
C-C   [CH]=O + FC(F)(F)c1ccc(C2[C]=C2)cc1  377
C-C   O=CC1=C[CH]1 + FC(F)(F)c1cc[c]cc1    397
C-C   O=CC1=CC1c1cc[c]cc1 + F[C](F)F       465
C-F   O=CC1=CC1c1ccc([C](F)F)cc1 + [F]     498
C-H   O=[C]C1=CC1c1ccc(C(F)(F)F)cc1 + [H]  351
C-H   O=CC1=[C]C1c1ccc(C(F)(F)F)cc1 + [H]  445
C-H   O=CC1=C[C]1c1ccc(C(F)(F)F)cc1 + [H]  348
C-H   O=CC1=CC1c1[c]cc(C(F)(F)F)cc1 + [H]  475
C-H   O=CC1=CC1c1c[c]c(C(F)(F)F)cc1 + [H]  478